Conformers (computed, isolated molecules, atoms numbered as in the SMILES, hydrogens last, machine-learned potential, ±0.1 kcal/mol)

C[Si](C)(C)[C@@H](c1ccccc1)[C@H](O)NN:

conformer,shape,relative energy (kcal/mol)
1,C1-Si2-C5-C6 68°; Si2-C5-C6-C7 77°; Si2-C5-C12-O13 -53°; C5-C12-O13-H32 176°; C5-C12-N14-N15 174°,0.00
2,C1-Si2-C5-C6 -85°; Si2-C5-C6-C7 -102°; Si2-C5-C12-O13 176°; C5-C12-O13-H32 56°; C5-C12-N14-N15 -175°,1.12
3,C1-Si2-C5-C6 64°; Si2-C5-C6-C7 67°; Si2-C5-C12-O13 -57°; C5-C12-O13-H32 -79°; C5-C12-N14-N15 -60°,4.46

ClC/C=C/C=C\Oc1ccccc1:

conformer,shape,relative energy (kcal/mol)
1,Cl1-C2-C3-C4 117°; C3-C4-C5-C6 -177°; C5-C6-O7-C8 -154°; C6-O7-C8-C9 30°,0.00
2,Cl1-C2-C3-C4 -117°; C3-C4-C5-C6 -180°; C5-C6-O7-C8 -152°; C6-O7-C8-C9 29°,0.04
3,Cl1-C2-C3-C4 0°; C3-C4-C5-C6 -179°; C5-C6-O7-C8 -153°; C6-O7-C8-C9 -154°,1.10

ClC/C=C\C=C/Oc1ccccc1:

conformer,shape,relative energy (kcal/mol)
1,Cl1-C2-C3-C4 -104°; C3-C4-C5-C6 -178°; C5-C6-O7-C8 -154°; C6-O7-C8-C9 32°,0.00
2,Cl1-C2-C3-C4 107°; C3-C4-C5-C6 174°; C5-C6-O7-C8 157°; C6-O7-C8-C9 -33°,0.01
3,Cl1-C2-C3-C4 114°; C3-C4-C5-C6 180°; C5-C6-O7-C8 -155°; C6-O7-C8-C9 -152°,0.08
4,Cl1-C2-C3-C4 133°; C3-C4-C5-C6 47°; C5-C6-O7-C8 154°; C6-O7-C8-C9 -33°,2.02